Bond lengths and angles (computed, isolated molecules, atoms numbered as in the SMILES, hydrogens last):

**COc1ccc(CNC(C)=O)cc1**

{"bond": "C1-O2", "length_angstrom": 1.413}
{"bond": "O2-C3", "length_angstrom": 1.360}
{"bond": "C3:C4", "length_angstrom": 1.398}
{"bond": "C4:C5", "length_angstrom": 1.381}
{"bond": "C5:C6", "length_angstrom": 1.401}
{"bond": "C6-C7", "length_angstrom": 1.505}
{"bond": "C7-N8", "length_angstrom": 1.454}
{"bond": "N8-C9", "length_angstrom": 1.360}
{"bond": "C9-C10", "length_angstrom": 1.509}
{"bond": "C9=O11", "length_angstrom": 1.220}
{"bond": "C6:C12", "length_angstrom": 1.386}
{"bond": "C12:C13", "length_angstrom": 1.397}
{"bond": "C13:C3", "length_angstrom": 1.390}

{"angle": "C1-O2-C3", "value_degrees": 116.9}
{"angle": "O2-C3-C4", "value_degrees": 115.6}
{"angle": "O2-C3-C13", "value_degrees": 124.5}
{"angle": "C4-C3-C13", "value_degrees": 119.9}
{"angle": "C3-C4-C5", "value_degrees": 120.2}
{"angle": "C4-C5-C6", "value_degrees": 120.7}
{"angle": "C5-C6-C7", "value_degrees": 120.2}
{"angle": "C5-C6-C12", "value_degrees": 118.5}
{"angle": "C7-C6-C12", "value_degrees": 121.3}
{"angle": "C6-C7-N8", "value_degrees": 113.1}
{"angle": "C7-N8-C9", "value_degrees": 121.6}
{"angle": "N8-C9-C10", "value_degrees": 115.6}
{"angle": "N8-C9-O11", "value_degrees": 122.6}
{"angle": "C10-C9-O11", "value_degrees": 121.8}

**CP(C)(=O)CC(=O)NC[N+](=O)[O-]**

{"bond": "C1-P2", "length_angstrom": 1.795}
{"bond": "P2-C3", "length_angstrom": 1.792}
{"bond": "P2=O4", "length_angstrom": 1.484}
{"bond": "P2-C5", "length_angstrom": 1.818}
{"bond": "C5-C6", "length_angstrom": 1.516}
{"bond": "C6=O7", "length_angstrom": 1.213}
{"bond": "C6-N8", "length_angstrom": 1.371}
{"bond": "N8-C9", "length_angstrom": 1.405}
{"bond": "C9-N10", "length_angstrom": 1.530}
{"bond": "N10=O11", "length_angstrom": 1.217}
{"bond": "N10-O12", "length_angstrom": 1.216}

{"angle": "C1-P2-C3", "value_degrees": 106.4}
{"angle": "C1-P2-O4", "value_degrees": 114.1}
{"angle": "C1-P2-C5", "value_degrees": 104.7}
{"angle": "C3-P2-O4", "value_degrees": 114.3}
{"angle": "C3-P2-C5", "value_degrees": 105.7}
{"angle": "O4-P2-C5", "value_degrees": 110.9}
{"angle": "P2-C5-C6", "value_degrees": 113.1}
{"angle": "C5-C6-O7", "value_degrees": 122.6}
{"angle": "C5-C6-N8", "value_degrees": 114.6}
{"angle": "O7-C6-N8", "value_degrees": 122.8}
{"angle": "C6-N8-C9", "value_degrees": 118.7}
{"angle": "N8-C9-N10", "value_degrees": 113.0}
{"angle": "C9-N10-O11", "value_degrees": 115.0}
{"angle": "C9-N10-O12", "value_degrees": 118.9}

**CP(C)CC(=O)NCO**

{"bond": "C1-P2", "length_angstrom": 1.833}
{"bond": "P2-C3", "length_angstrom": 1.833}
{"bond": "P2-C4", "length_angstrom": 1.854}
{"bond": "C4-C5", "length_angstrom": 1.508}
{"bond": "C5=O6", "length_angstrom": 1.223}
{"bond": "C5-N7", "length_angstrom": 1.362}
{"bond": "N7-C8", "length_angstrom": 1.445}
{"bond": "C8-O9", "length_angstrom": 1.404}

{"angle": "C1-P2-C3", "value_degrees": 100.2}
{"angle": "C1-P2-C4", "value_degrees": 98.6}
{"angle": "C3-P2-C4", "value_degrees": 98.7}
{"angle": "P2-C4-C5", "value_degrees": 111.4}
{"angle": "C4-C5-O6", "value_degrees": 122.6}
{"angle": "C4-C5-N7", "value_degrees": 116.0}
{"angle": "O6-C5-N7", "value_degrees": 121.4}
{"angle": "C5-N7-C8", "value_degrees": 118.1}
{"angle": "N7-C8-O9", "value_degrees": 113.1}

**CP(C)CC(=O)NC[S@](C)=O**

{"bond": "C1-P2", "length_angstrom": 1.836}
{"bond": "P2-C3", "length_angstrom": 1.832}
{"bond": "P2-C4", "length_angstrom": 1.864}
{"bond": "C4-C5", "length_angstrom": 1.501}
{"bond": "C5=O6", "length_angstrom": 1.221}
{"bond": "C5-N7", "length_angstrom": 1.369}
{"bond": "N7-C8", "length_angstrom": 1.428}
{"bond": "C8-S9", "length_angstrom": 1.828}
{"bond": "S9-C10", "length_angstrom": 1.791}
{"bond": "S9=O11", "length_angstrom": 1.488}

{"angle": "C1-P2-C3", "value_degrees": 99.4}
{"angle": "C1-P2-C4", "value_degrees": 100.9}
{"angle": "C3-P2-C4", "value_degrees": 100.8}
{"angle": "P2-C4-C5", "value_degrees": 114.8}
{"angle": "C4-C5-O6", "value_degrees": 123.0}
{"angle": "C4-C5-N7", "value_degrees": 114.9}
{"angle": "O6-C5-N7", "value_degrees": 121.9}
{"angle": "C5-N7-C8", "value_degrees": 121.0}
{"angle": "N7-C8-S9", "value_degrees": 110.0}
{"angle": "C8-S9-C10", "value_degrees": 97.2}
{"angle": "C8-S9-O11", "value_degrees": 104.0}
{"angle": "C10-S9-O11", "value_degrees": 106.5}

**CP(C)CC(=O)NC[N+](=O)[O-]**

{"bond": "C1-P2", "length_angstrom": 1.833}
{"bond": "P2-C3", "length_angstrom": 1.830}
{"bond": "P2-C4", "length_angstrom": 1.855}
{"bond": "C4-C5", "length_angstrom": 1.506}
{"bond": "C5=O6", "length_angstrom": 1.212}
{"bond": "C5-N7", "length_angstrom": 1.382}
{"bond": "N7-C8", "length_angstrom": 1.406}
{"bond": "C8-N9", "length_angstrom": 1.530}
{"bond": "N9=O10", "length_angstrom": 1.217}
{"bond": "N9-O11", "length_angstrom": 1.217}

{"angle": "C1-P2-C3", "value_degrees": 100.5}
{"angle": "C1-P2-C4", "value_degrees": 98.3}
{"angle": "C3-P2-C4", "value_degrees": 99.2}
{"angle": "P2-C4-C5", "value_degrees": 112.5}
{"angle": "C4-C5-O6", "value_degrees": 123.8}
{"angle": "C4-C5-N7", "value_degrees": 114.8}
{"angle": "O6-C5-N7", "value_degrees": 121.4}
{"angle": "C5-N7-C8", "value_degrees": 118.6}
{"angle": "N7-C8-N9", "value_degrees": 113.0}
{"angle": "C8-N9-O10", "value_degrees": 115.1}
{"angle": "C8-N9-O11", "value_degrees": 118.7}
{"angle": "O10-N9-O11", "value_degrees": 126.2}

**CP(C)CC(=O)NCc1ccco1**

{"bond": "C1-P2", "length_angstrom": 1.832}
{"bond": "P2-C3", "length_angstrom": 1.839}
{"bond": "P2-C4", "length_angstrom": 1.864}
{"bond": "C4-C5", "length_angstrom": 1.502}
{"bond": "C5=O6", "length_angstrom": 1.221}
{"bond": "C5-N7", "length_angstrom": 1.366}
{"bond": "N7-C8", "length_angstrom": 1.453}
{"bond": "C8-C9", "length_angstrom": 1.486}
{"bond": "C9:C10", "length_angstrom": 1.356}
{"bond": "C10:C11", "length_angstrom": 1.433}
{"bond": "C11:C12", "length_angstrom": 1.354}
{"bond": "C12:O13", "length_angstrom": 1.361}
{"bond": "O13:C9", "length_angstrom": 1.366}

{"angle": "C1-P2-C3", "value_degrees": 99.1}
{"angle": "C1-P2-C4", "value_degrees": 100.7}
{"angle": "C3-P2-C4", "value_degrees": 101.2}
{"angle": "P2-C4-C5", "value_degrees": 114.4}
{"angle": "C4-C5-O6", "value_degrees": 122.9}
{"angle": "C4-C5-N7", "value_degrees": 115.3}
{"angle": "O6-C5-N7", "value_degrees": 121.8}
{"angle": "C5-N7-C8", "value_degrees": 119.8}
{"angle": "N7-C8-C9", "value_degrees": 112.4}
{"angle": "C8-C9-C10", "value_degrees": 133.6}
{"angle": "C8-C9-O13", "value_degrees": 116.0}
{"angle": "C10-C9-O13", "value_degrees": 110.2}
{"angle": "C9-C10-C11", "value_degrees": 106.3}
{"angle": "C10-C11-C12", "value_degrees": 106.1}